Computed electron affinities of radicals (gas phase, 298.15 K, ±0.5 kcal/mol):

radical: anion; electron affinity (kcal/mol)
C[C](CCN)C(=O)O: C[C-](CCN)C(=O)O; 36.7
CC(CCN)C([O])=O: CC(CCN)C(=O)[O-]; 81.5